Conformers, calculated (gas phase, atoms numbered as in the SMILES, hydrogens last, ±0.4 kJ/mol)

NC(=O)[C@H](O)C(=O)OCO:

conformer: shape, energy above the lowest (kJ/mol)
- 1: H11-N1-C2-O3 169°; N1-C2-C4-O5 180°; C2-C4-O5-H14 0°; C2-C4-C6-O7 -66°; C4-C6-O8-C9 179°; hydrogen bond N1-H···O7 2.17 Å; hydrogen bond O5-H···O3 1.95 Å; hydrogen bond O10-H···O7 2.22 Å, 0.0
- 2: H11-N1-C2-O3 168°; N1-C2-C4-O5 179°; C2-C4-O5-H14 0°; C2-C4-C6-O7 -63°; C4-C6-O8-C9 -179°; hydrogen bond N1-H···O7 2.14 Å; hydrogen bond O5-H···O3 1.94 Å; hydrogen bond O10-H···O7 2.22 Å, 0.3
- 3: H11-N1-C2-O3 5°; N1-C2-C4-O5 4°; C2-C4-O5-H14 -111°; C2-C4-C6-O7 108°; C4-C6-O8-C9 176°; hydrogen bond O5-H···O7 2.02 Å; hydrogen bond O10-H···O7 2.24 Å, 2.0
- 4: H11-N1-C2-O3 168°; N1-C2-C4-O5 17°; C2-C4-O5-H14 -123°; C2-C4-C6-O7 119°; C4-C6-O8-C9 -179°; hydrogen bond O5-H···O7 1.99 Å; hydrogen bond O10-H···O7 2.24 Å, 3.8
- 5: H11-N1-C2-O3 0°; N1-C2-C4-O5 -19°; C2-C4-O5-H14 -85°; C2-C4-C6-O7 -101°; C4-C6-O8-C9 -177°; hydrogen bond O10-H···O7 2.26 Å, 13.0

O=[N+]([O-])[C@H]1CCC=C[C@H]1Br:

- 1: O1-N2-C4-C5 177°, 0.0
- 2: O1-N2-C4-C5 -78°, 13.3

CC(=O)O[C@H]1C[N@]1F:

- 1: C1-C2-O4-C5 176°; C2-O4-C5-C6 -165°, 0.0
- 2: C1-C2-O4-C5 180°; C2-O4-C5-C6 105°, 4.6
- 3: C1-C2-O4-C5 0°; C2-O4-C5-C6 -147°, 18.9
- 4: C1-C2-O4-C5 3°; C2-O4-C5-C6 85°, 32.9

CC(=O)O[C@H]1C[N@@]1F:

- 1: C1-C2-O4-C5 175°; C2-O4-C5-C6 -157°, 0.0
- 2: C1-C2-O4-C5 179°; C2-O4-C5-C6 95°, 6.4
- 3: C1-C2-O4-C5 0°; C2-O4-C5-C6 -145°, 19.8